## Geometry of C=CC[C@H](CN)c1ccc(Cl)cc1, C11H14ClN, calculated (gas phase, Å, at the energy minimum)

Rotational constants (GHz): 1.064, 0.376, 0.315

27
C=CC[C@H](CN)c1ccc(Cl)cc1 C11H14ClN
C 3.5086 -0.5114 -1.2130
C 2.3219 -0.7521 -0.6575
C 1.8462 -0.1222 0.6137
C 0.6079 0.7620 0.4099
C 0.2261 1.4542 1.7159
N -0.8634 2.3973 1.4893
C -0.5610 -0.0148 -0.1498
C -1.1473 0.3534 -1.3588
C -2.2318 -0.3450 -1.8808
C -2.7375 -1.4277 -1.1778
Cl -4.0890 -2.3050 -1.8138
C -2.1772 -1.8181 0.0319
C -1.0940 -1.1090 0.5357
H 3.8019 -0.9818 -2.1401
H 4.2180 0.1628 -0.7505
H 1.6335 -1.4304 -1.1503
H 1.6101 -0.9016 1.3447
H 2.6474 0.4843 1.0409
H 0.8605 1.5441 -0.3094
H 1.0889 2.0155 2.0774
H -0.0009 0.6888 2.4702
H -1.0895 2.8898 2.3423
H -1.6992 1.9013 1.2058
H -0.7518 1.2016 -1.9013
H -2.6805 -0.0545 -2.8191
H -2.5857 -2.6634 0.5656
H -0.6622 -1.4182 1.4789